Electron affinities of radicals, computed (gas phase, 298.15 K, ±0.5 kcal/mol)

{"radical": "[CH2]S(=O)(=O)C=COCN(C)C", "anion": "[CH2-]S(=O)(=O)C=COCN(C)C", "electron_affinity_kcal_per_mol": 50.4}